**Conformers (calculated, gas phase, atoms numbered as in the SMILES, hydrogens last, machine-learned potential, ±0.1 kcal/mol)**

**C=C[C@@H]1[C@@H]2CNC[C@@H]2C[C@H](C(F)F)[C@@H]1NO**

conformer  shape                                                                                                                                                                                 ΔE (kcal/mol)
1          C1-C2-C3-C4 -6°; C9-C10-C11-F12 -46°; C10-C14-N15-O16 85°; C14-N15-O16-H34 -116°; C2 on C3 equatorial; C5 on C4 axial; C7 on C8 equatorial; C11 on C10 equatorial; N15 on C14 axial   0.00
2          C1-C2-C3-C4 149°; C9-C10-C11-F12 -46°; C10-C14-N15-O16 88°; C14-N15-O16-H34 -116°; C2 on C3 equatorial; C5 on C4 axial; C7 on C8 equatorial; C11 on C10 equatorial; N15 on C14 axial  0.09
3          C1-C2-C3-C4 -16°; C9-C10-C11-F12 -39°; C10-C14-N15-O16 72°; C14-N15-O16-H34 123°; C2 on C3 equatorial; C5 on C4 axial; C7 on C8 equatorial; C11 on C10 equatorial; N15 on C14 axial   3.14
4          C1-C2-C3-C4 -125°; C9-C10-C11-F12 -64°; C10-C14-N15-O16 54°; C14-N15-O16-H34 122°                                                                                                     3.81
5          C1-C2-C3-C4 -15°; C9-C10-C11-F12 65°; C10-C14-N15-O16 -44°; C14-N15-O16-H34 -134°; C2 on C3 equatorial; C5 on C4 axial; C7 on C8 equatorial; C11 on C10 equatorial; N15 on C14 axial  4.07

**C=C[C@@H]1[C@@H]2CNC[C@@H]2C[C@H](C(F)F)[C@H]1NO**

conformer  shape                                                                                                                                                                                       ΔE (kcal/mol)
1          C1-C2-C3-C4 -127°; C9-C10-C11-F12 -58°; C10-C14-N15-O16 70°; C14-N15-O16-H34 -131°; C2 on C3 equatorial; C5 on C4 axial; C7 on C8 equatorial; C11 on C10 equatorial; N15 on C14 equatorial  0.00
2          C1-C2-C3-C4 -126°; C9-C10-C11-F12 162°; C10-C14-N15-O16 64°; C14-N15-O16-H34 -116°; C2 on C3 equatorial; C5 on C4 axial; C7 on C8 equatorial; C11 on C10 equatorial; N15 on C14 equatorial  1.66
3          C1-C2-C3-C4 102°; C9-C10-C11-F12 37°; C10-C14-N15-O16 66°; C14-N15-O16-H34 -112°; C2 on C3 equatorial; C5 on C4 axial; C7 on C8 equatorial; C11 on C10 equatorial; N15 on C14 equatorial    2.38
4          C1-C2-C3-C4 -112°; C9-C10-C11-F12 55°; C10-C14-N15-O16 -157°; C14-N15-O16-H34 -109°                                                                                                         2.98

**C=C[C@@H]1[C@@H]2CNC[C@H]2C[C@@H](C(F)F)[C@@H]1NO**

conformer  shape                                                                                                                                                                                        ΔE (kcal/mol)
1          C1-C2-C3-C4 -142°; C9-C10-C11-F12 60°; C10-C14-N15-O16 175°; C14-N15-O16-H34 -124°; C2 on C3 axial; C5 on C4 equatorial; C7 on C8 equatorial; C11 on C10 equatorial; N15 on C14 equatorial   0.00
2          C1-C2-C3-C4 -122°; C9-C10-C11-F12 -51°; C10-C14-N15-O16 -40°; C14-N15-O16-H34 -107°; C2 on C3 axial; C5 on C4 equatorial; C7 on C8 equatorial; C11 on C10 equatorial; N15 on C14 equatorial  1.21
3          C1-C2-C3-C4 -109°; C9-C10-C11-F12 -55°; C10-C14-N15-O16 173°; C14-N15-O16-H34 114°; C2 on C3 axial; C5 on C4 equatorial; C7 on C8 equatorial; C11 on C10 equatorial; N15 on C14 equatorial   2.36
4          C1-C2-C3-C4 -129°; C9-C10-C11-F12 -56°; C10-C14-N15-O16 64°; C14-N15-O16-H34 120°; C2 on C3 axial; C5 on C4 equatorial; C7 on C8 equatorial; C11 on C10 equatorial; N15 on C14 equatorial    2.40
5          C1-C2-C3-C4 -113°; C9-C10-C11-F12 -52°; C10-C14-N15-O16 -180°; C14-N15-O16-H34 112°; C2 on C3 axial; C5 on C4 equatorial; C7 on C8 equatorial; C11 on C10 equatorial; N15 on C14 equatorial  2.49

**CC(=O)NC(=N)CC(F)F**

conformer  shape                                                                                                   ΔE (kcal/mol)
1          C1-C2-N4-C5 -179°; C2-N4-C5-N6 0°; N4-C5-C7-C8 -69°; C5-C7-C8-F9 68°; hydrogen bond N6-H···O3 2.03 Å    0.00
2          C1-C2-N4-C5 -175°; C2-N4-C5-N6 0°; N4-C5-C7-C8 -70°; C5-C7-C8-F9 -176°; hydrogen bond N6-H···O3 2.02 Å  0.01
3          C1-C2-N4-C5 179°; C2-N4-C5-N6 -176°; N4-C5-C7-C8 74°; C5-C7-C8-F9 59°                                   0.35
4          C1-C2-N4-C5 174°; C2-N4-C5-N6 0°; N4-C5-C7-C8 53°; C5-C7-C8-F9 -71°; hydrogen bond N6-H···O3 2.02 Å     0.88
5          C1-C2-N4-C5 176°; C2-N4-C5-N6 -179°; N4-C5-C7-C8 -180°; C5-C7-C8-F9 -59°                                2.05

**C#Cc1nnc(SCS[C@@H]2CC[C@@H](C(N)=O)Cc3sncc32)[nH]1**

conformer  shape                                                                                                                            ΔE (kcal/mol)
1          N5-C6-S7-C8 -30°; C6-S7-C8-S9 -99°; S7-C8-S9-C10 84°; C8-S9-C10-C11 55°; C12-C13-C14-N15 -172°                                   0.00
2          N5-C6-S7-C8 35°; C6-S7-C8-S9 -171°; S7-C8-S9-C10 75°; C8-S9-C10-C11 77°; C12-C13-C14-N15 -105°; hydrogen bond N15-H···N5 2.10 Å  0.75
3          N5-C6-S7-C8 63°; C6-S7-C8-S9 70°; S7-C8-S9-C10 -88°; C8-S9-C10-C11 -69°; C12-C13-C14-N15 63°                                     1.73
4          N5-C6-S7-C8 35°; C6-S7-C8-S9 70°; S7-C8-S9-C10 -154°; C8-S9-C10-C11 -178°; C12-C13-C14-N15 143°                                  2.70
5          N5-C6-S7-C8 53°; C6-S7-C8-S9 69°; S7-C8-S9-C10 65°; C8-S9-C10-C11 52°; C12-C13-C14-N15 -175°; hydrogen bond N23-H···N20 2.20 Å   2.82

**C#Cc1nnc(SCS[C@@H]2CC[C@H](C(N)=O)Cc3sncc32)[nH]1**

conformer  shape                                                                                                                          ΔE (kcal/mol)
1          N5-C6-S7-C8 30°; C6-S7-C8-S9 86°; S7-C8-S9-C10 -72°; C8-S9-C10-C11 -139°; C12-C13-C14-N15 159°                                 0.00
2          N5-C6-S7-C8 12°; C6-S7-C8-S9 96°; S7-C8-S9-C10 -81°; C8-S9-C10-C11 -78°; C12-C13-C14-N15 72°; hydrogen bond N15-H···N4 2.18 Å  0.49
3          N5-C6-S7-C8 29°; C6-S7-C8-S9 90°; S7-C8-S9-C10 -75°; C8-S9-C10-C11 -153°; C12-C13-C14-N15 86°                                  1.40
4          N5-C6-S7-C8 -51°; C6-S7-C8-S9 -96°; S7-C8-S9-C10 127°; C8-S9-C10-C11 -52°; C12-C13-C14-N15 119°                                1.71
5          N5-C6-S7-C8 30°; C6-S7-C8-S9 70°; S7-C8-S9-C10 65°; C8-S9-C10-C11 -175°; C12-C13-C14-N15 101°                                  2.68